**Bonds broken and formed, computed (gas phase, 298.15 K, bond dissociation enthalpies in kJ/mol, ±2 kJ/mol)**

C#CC1CCC(Cl)C1 + C -> CCl + C#CC1CCCC1
Broken: Cl-C in C#CC1CCC(Cl)C1 347, C-H in C 438
Formed: Cl-C in CCl 350, C-H in C#CC1CCCC1 402
ΔH = 785 - 752 = 33 kJ/mol